Enthalpies of isomers, calculated (gas phase, 298.15 K)

C12H14N2O (±0.7 kcal/mol):

| isomer | relative enthalpy (kcal/mol) |
| --- | --- |
| C#CC/N=C(\Cc1ccc(N)cc1)OC | 56.2 |
| COc1cnnc2c(C(C)C)cccc12 | 29.4 |
| NCCc1ccc2ccc(CO)cc2n1 | 1.4 |
| CC(=O)c1cccc2cc(N(C)C)[nH]c12 | 0.0 |

C11H19N (±0.2 kcal/mol):

| isomer | relative enthalpy (kcal/mol) |
| --- | --- |
| C1C[C@H]2CC[C@H]3CCN[C@@H]3[C@@H]2C1 | 9.7 |
| C1C[C@H]2CC[C@H]3CCN[C@H]3[C@H]2C1 | 1.1 |
| C1C[C@H]2CC[C@H]3CCN[C@@H]3[C@H]2C1 | 0.2 |
| C1C[C@H]2CC[C@H]3CCN[C@H]3[C@@H]2C1 | 0.0 |